Proton affinities (calculated, isolated molecules, 298.15 K, ±1.7 kJ/mol):

CCC(C)=S

ion formed: atom | proton affinity (kJ/mol)
- CCC(C)=[SH+]: S | 851

Nc1cnc(C=O)nc1

- Nc1cnc(C=O)[nH+]c1: N | 917
- Nc1cnc(C=[OH+])nc1: O | 882
- [NH3+]c1cnc(C=O)nc1: N | 796

N#CC=CS

- [NH+]#CC=CS: N | 804
- N#CC=C[SH2+]: S | 709

CC#CCOC

- CC#CC[OH+]C: O | 813